Computed reaction enthalpies from bond strengths (gas phase, 298.15 K, bond dissociation enthalpies in kJ/mol, from a machine-learned potential, ±2 kJ/mol)

O=[N+]([O-])c1cnoc1 + bromine (BrBr) → O=[N+]([O-])c1cnoc1Br + hydrogen bromide (Br): ΔH -21 kJ/mol
  broken: C-H in O=[N+]([O-])c1cnoc1 506, Br-Br in bromine (BrBr) 192
  formed: C-Br in O=[N+]([O-])c1cnoc1Br 354, H-Br in hydrogen bromide (Br) 365

2-methylthiophene (Cc1cccs1) + methane (C) → Cc1csc(C)c1 + hydrogen ([H][H]): ΔH 42 kJ/mol
  broken: C-H in 2-methylthiophene (Cc1cccs1) 482, C-H in methane (C) 438
  formed: C-C in Cc1csc(C)c1 443, H-H in hydrogen ([H][H]) 435